# Conformers, calculated (gas phase, atoms numbered as in the SMILES, hydrogens last, ±0.004 eV)

## C=C[C@H]1C[C@@H]1/C=C/c1ccc(OC)cc1

{"conformer": "1", "shape": "C1-C2-C3-C4 15°; C4-C5-C6-C7 147°; C6-C7-C8-C9 -177°; C10-C11-O12-C13 0°", "delta_e_ev": 0.000}
{"conformer": "2", "shape": "C1-C2-C3-C4 -92°; C4-C5-C6-C7 143°; C6-C7-C8-C9 2°; C10-C11-O12-C13 180°", "delta_e_ev": 0.023}
{"conformer": "3", "shape": "C1-C2-C3-C4 18°; C4-C5-C6-C7 -92°; C6-C7-C8-C9 167°; C10-C11-O12-C13 0°", "delta_e_ev": 0.064}
{"conformer": "4", "shape": "C1-C2-C3-C4 -92°; C4-C5-C6-C7 -95°; C6-C7-C8-C9 -176°; C10-C11-O12-C13 -178°", "delta_e_ev": 0.082}
{"conformer": "5", "shape": "C1-C2-C3-C4 16°; C4-C5-C6-C7 -40°; C6-C7-C8-C9 167°; C10-C11-O12-C13 180°", "delta_e_ev": 0.083}

## C=C[C@H]1C[C@@H]1/C=C\c1ccc([N+](=O)[O-])cc1

{"conformer": "1", "shape": "C1-C2-C3-C4 153°; C4-C5-C6-C7 172°; C6-C7-C8-C9 36°; C10-C11-N12-O13 0°", "delta_e_ev": 0.000}
{"conformer": "2", "shape": "C1-C2-C3-C4 -69°; C4-C5-C6-C7 168°; C6-C7-C8-C9 38°; C10-C11-N12-O13 180°", "delta_e_ev": 0.057}
{"conformer": "3", "shape": "C1-C2-C3-C4 -82°; C4-C5-C6-C7 -114°; C6-C7-C8-C9 -34°; C10-C11-N12-O13 -180°", "delta_e_ev": 0.114}
{"conformer": "4", "shape": "C1-C2-C3-C4 15°; C4-C5-C6-C7 -117°; C6-C7-C8-C9 145°; C10-C11-N12-O13 -178°", "delta_e_ev": 0.116}